Calculated deprotonation enthalpies of N#CCCC(=O)S (isolated molecules, 298.15 K, machine-learned potential, ±0.019 eV):

| ion formed | atom | deprotonation enthalpy (eV) |
| --- | --- | --- |
| N#CCCC(=O)[S-] | S | 14.104 |
| N#CC[CH-]C(=O)S | C | 15.023 |
| N#C[CH-]CC(=O)S | C | 15.593 |